**Conformers (calculated, gas phase, atoms numbered as in the SMILES, hydrogens last, ±0.1 kcal/mol)**

C=C[C@H](Cc1ccccc1)OC/C=C\CC#N

{"conformer": "1", "shape": "C1-C2-C3-C4 -119°; C2-C3-C4-C5 -178°; C3-C4-C5-C6 -70°; C2-C3-O11-C12 -70°; C3-O11-C12-C13 -166°", "energy_above_the_lowest_kcal_per_mol": 0.00}
{"conformer": "2", "shape": "C1-C2-C3-C4 -118°; C2-C3-C4-C5 175°; C3-C4-C5-C6 -75°; C2-C3-O11-C12 -76°; C3-O11-C12-C13 177°", "energy_above_the_lowest_kcal_per_mol": 0.20}
{"conformer": "3", "shape": "C1-C2-C3-C4 -119°; C2-C3-C4-C5 173°; C3-C4-C5-C6 88°; C2-C3-O11-C12 -79°; C3-O11-C12-C13 -73°", "energy_above_the_lowest_kcal_per_mol": 1.54}
{"conformer": "4", "shape": "C1-C2-C3-C4 -118°; C2-C3-C4-C5 174°; C3-C4-C5-C6 -86°; C2-C3-O11-C12 -79°; C3-O11-C12-C13 -73°", "energy_above_the_lowest_kcal_per_mol": 1.55}
{"conformer": "5", "shape": "C1-C2-C3-C4 -119°; C2-C3-C4-C5 168°; C3-C4-C5-C6 -162°; C2-C3-O11-C12 -69°; C3-O11-C12-C13 167°", "energy_above_the_lowest_kcal_per_mol": 2.83}

C=C[C@H](Cc1ccccc1)OC/C=C/CCO

{"conformer": "1", "shape": "C1-C2-C3-C4 -121°; C2-C3-C4-C5 174°; C3-C4-C5-C6 93°; C2-C3-O11-C12 -84°; C3-O11-C12-C13 -75°", "energy_above_the_lowest_kcal_per_mol": 0.00}
{"conformer": "2", "shape": "C1-C2-C3-C4 -120°; C2-C3-C4-C5 174°; C3-C4-C5-C6 93°; C2-C3-O11-C12 -95°; C3-O11-C12-C13 -72°", "energy_above_the_lowest_kcal_per_mol": 2.68}
{"conformer": "3", "shape": "C1-C2-C3-C4 -119°; C2-C3-C4-C5 175°; C3-C4-C5-C6 -86°; C2-C3-O11-C12 -88°; C3-O11-C12-C13 -80°", "energy_above_the_lowest_kcal_per_mol": 3.39}
{"conformer": "4", "shape": "C1-C2-C3-C4 -121°; C2-C3-C4-C5 171°; C3-C4-C5-C6 -99°; C2-C3-O11-C12 -77°; C3-O11-C12-C13 177°", "energy_above_the_lowest_kcal_per_mol": 3.59}
{"conformer": "5", "shape": "C1-C2-C3-C4 -113°; C2-C3-C4-C5 67°; C3-C4-C5-C6 -97°; C2-C3-O11-C12 -69°; C3-O11-C12-C13 -177°", "energy_above_the_lowest_kcal_per_mol": 3.75}

C=C[C@H](Cc1ccccc1)OC/C=C\Cl

{"conformer": "1", "shape": "C1-C2-C3-C4 -124°; C2-C3-C4-C5 175°; C3-C4-C5-C6 -83°; C2-C3-O11-C12 -89°; C3-O11-C12-C13 -75°", "energy_above_the_lowest_kcal_per_mol": 0.00}
{"conformer": "2", "shape": "C1-C2-C3-C4 -122°; C2-C3-C4-C5 171°; C3-C4-C5-C6 83°; C2-C3-O11-C12 -76°; C3-O11-C12-C13 176°", "energy_above_the_lowest_kcal_per_mol": 1.58}
{"conformer": "3", "shape": "C1-C2-C3-C4 108°; C2-C3-C4-C5 171°; C3-C4-C5-C6 -90°; C2-C3-O11-C12 -82°; C3-O11-C12-C13 179°", "energy_above_the_lowest_kcal_per_mol": 1.58}
{"conformer": "4", "shape": "C1-C2-C3-C4 -116°; C2-C3-C4-C5 -56°; C3-C4-C5-C6 -77°; C2-C3-O11-C12 -70°; C3-O11-C12-C13 177°", "energy_above_the_lowest_kcal_per_mol": 1.80}
{"conformer": "5", "shape": "C1-C2-C3-C4 -116°; C2-C3-C4-C5 -54°; C3-C4-C5-C6 -77°; C2-C3-O11-C12 -66°; C3-O11-C12-C13 -175°", "energy_above_the_lowest_kcal_per_mol": 1.89}

C=C[C@H](Cc1ccccc1)OC/C=C\F

{"conformer": "1", "shape": "C1-C2-C3-C4 -122°; C2-C3-C4-C5 65°; C3-C4-C5-C6 -103°; C2-C3-O11-C12 -73°; C3-O11-C12-C13 -76°", "energy_above_the_lowest_kcal_per_mol": 0.00}
{"conformer": "2", "shape": "C1-C2-C3-C4 -122°; C2-C3-C4-C5 -55°; C3-C4-C5-C6 101°; C2-C3-O11-C12 -72°; C3-O11-C12-C13 -76°", "energy_above_the_lowest_kcal_per_mol": 0.26}
{"conformer": "3", "shape": "C1-C2-C3-C4 -120°; C2-C3-C4-C5 175°; C3-C4-C5-C6 87°; C2-C3-O11-C12 -74°; C3-O11-C12-C13 -175°", "energy_above_the_lowest_kcal_per_mol": 0.44}
{"conformer": "4", "shape": "C1-C2-C3-C4 -115°; C2-C3-C4-C5 66°; C3-C4-C5-C6 79°; C2-C3-O11-C12 -68°; C3-O11-C12-C13 -179°", "energy_above_the_lowest_kcal_per_mol": 0.68}
{"conformer": "5", "shape": "C1-C2-C3-C4 -115°; C2-C3-C4-C5 66°; C3-C4-C5-C6 -100°; C2-C3-O11-C12 -68°; C3-O11-C12-C13 -177°", "energy_above_the_lowest_kcal_per_mol": 0.71}

C=C[C@H](Cl)OC/C=C/C#N

{"conformer": "1", "shape": "C1-C2-C3-Cl4 128°; C2-C3-O5-C6 -168°; C3-O5-C6-C7 -175°; O5-C6-C7-C8 4°", "energy_above_the_lowest_kcal_per_mol": 0.00}
{"conformer": "2", "shape": "C1-C2-C3-Cl4 -112°; C2-C3-O5-C6 -166°; C3-O5-C6-C7 84°; O5-C6-C7-C8 6°", "energy_above_the_lowest_kcal_per_mol": 0.11}
{"conformer": "3", "shape": "C1-C2-C3-Cl4 -112°; C2-C3-O5-C6 -175°; C3-O5-C6-C7 64°; O5-C6-C7-C8 -121°", "energy_above_the_lowest_kcal_per_mol": 0.35}
{"conformer": "4", "shape": "C1-C2-C3-Cl4 -7°; C2-C3-O5-C6 -168°; C3-O5-C6-C7 175°; O5-C6-C7-C8 1°", "energy_above_the_lowest_kcal_per_mol": 0.70}
{"conformer": "5", "shape": "C1-C2-C3-Cl4 -5°; C2-C3-O5-C6 59°; C3-O5-C6-C7 -178°; O5-C6-C7-C8 0°", "energy_above_the_lowest_kcal_per_mol": 1.04}

C=C[C@H](Cl)OC/C=C\C#N

{"conformer": "1", "shape": "C1-C2-C3-Cl4 -112°; C2-C3-O5-C6 -171°; C3-O5-C6-C7 -180°; O5-C6-C7-C8 -135°", "energy_above_the_lowest_kcal_per_mol": 0.00}
{"conformer": "2", "shape": "C1-C2-C3-Cl4 126°; C2-C3-O5-C6 -169°; C3-O5-C6-C7 -177°; O5-C6-C7-C8 -134°", "energy_above_the_lowest_kcal_per_mol": 0.05}
{"conformer": "3", "shape": "C1-C2-C3-Cl4 123°; C2-C3-O5-C6 -170°; C3-O5-C6-C7 175°; O5-C6-C7-C8 144°", "energy_above_the_lowest_kcal_per_mol": 0.67}
{"conformer": "4", "shape": "C1-C2-C3-Cl4 -9°; C2-C3-O5-C6 -166°; C3-O5-C6-C7 -178°; O5-C6-C7-C8 -135°", "energy_above_the_lowest_kcal_per_mol": 0.93}
{"conformer": "5", "shape": "C1-C2-C3-Cl4 -4°; C2-C3-O5-C6 57°; C3-O5-C6-C7 176°; O5-C6-C7-C8 135°", "energy_above_the_lowest_kcal_per_mol": 1.18}